# Electron affinities of radicals, calculated (gas phase, 298.15 K, from a machine-learned potential, ±0.03 eV)

radical: anion, electron affinity (eV)
- COC(=O)c1cccc(C(=O)[CH]C=O)c1: COC(=O)c1cccc(C(=O)[CH-]C=O)c1, 3.167
- COC(=O)c1cccc(C(=O)[CH]Cl)c1: COC(=O)c1cccc(C(=O)[CH-]Cl)c1, 2.453
- COC(=O)c1cccc(C(=O)[CH]S(C)(=O)=O)c1: COC(=O)c1cccc(C(=O)[CH-]S(C)(=O)=O)c1, 3.409